A distorted molecule, calculated positions (Å), displacements from the relaxed shape (Å), forces (eV/Å, ±0.009) and work on the way back, half of force times distance (eV). Atoms in the order of the SMILES, hydrogens last

**C[S@@](=O)[C@@H]1CC[C@@H](C2CCC2)C1=O**

29
positions, displacements, forces, work
C 1.33 -1.60 3.57 0.01 0.02 0.02 1.65 0.39 -0.70 -0.01
S 2.21 -0.75 2.24 -0.03 0.02 -0.03 0.86 -0.13 0.15 0.02
O 3.49 -1.51 1.98 0.02 0.04 -0.03 -1.45 0.50 0.14 0.01
C 0.97 -1.18 0.89 -0.10 -0.01 -0.02 3.88 2.94 -1.55 0.19
C 1.79 -0.88 -0.45 0.04 -0.01 -0.03 -3.96 0.99 0.71 0.09
C 1.53 0.61 -0.72 0.08 -0.01 -0.06 -2.97 0.04 1.62 0.17
C -0.05 0.83 -0.18 -0.08 0.01 -0.04 2.53 -0.63 0.38 0.11
C -1.10 0.48 -1.24 -0.07 -0.03 -0.05 1.98 2.11 0.67 0.12
C -2.52 0.75 -0.92 0.00 0.03 -0.07 -2.52 -2.09 3.11 0.14
C -2.76 1.25 -2.28 -0.04 0.02 0.01 -0.01 2.09 -2.91 -0.01
C -1.20 1.56 -2.40 0.00 0.06 -0.04 -0.44 -2.25 -0.49 0.06
C -0.12 -0.16 0.97 -0.02 0.03 -0.02 0.60 -0.37 -1.45 0.00
O -0.92 -0.21 1.85 0.05 0.01 0.03 -1.66 0.47 1.42 0.02
H 0.37 -1.22 3.63 0.06 0.01 0.05 -1.89 0.53 -0.04 0.06
H 1.39 -2.62 3.34 0.05 0.06 0.02 -0.26 -1.42 -0.37 0.05
H 1.85 -1.45 4.48 0.01 -0.02 -0.01 0.64 0.40 0.75 0.00
H 0.82 -2.17 1.06 0.06 0.04 0.00 -1.20 -2.95 0.38 0.10
H 1.32 -1.47 -1.22 0.03 0.01 -0.02 -0.02 -0.33 -0.47 0.00
H 2.78 -1.10 -0.39 -0.03 0.01 0.00 2.70 -0.84 0.35 0.04
H 1.51 0.93 -1.75 -0.04 0.03 -0.04 0.73 0.10 -0.17 0.01
H 2.13 1.20 -0.01 -0.02 -0.03 0.08 0.09 0.09 -0.74 0.03
H -0.12 1.85 0.24 0.04 0.03 -0.01 -0.46 -0.37 -0.46 0.01
H -0.97 -0.53 -1.55 -0.09 -0.03 0.04 0.25 -0.70 -0.69 0.01
H -2.67 1.50 -0.13 -0.04 -0.02 -0.01 0.33 0.21 -0.32 0.01
H -3.12 -0.13 -0.50 -0.03 0.01 0.02 0.74 1.13 -0.91 0.01
H -2.98 0.49 -3.05 0.03 0.06 -0.09 -0.21 0.34 0.69 0.02
H -3.41 2.16 -2.43 -0.02 0.08 0.01 0.41 -1.18 0.18 0.05
H -0.96 2.55 -1.99 0.00 0.04 0.05 0.25 -0.24 -0.44 0.02
H -0.68 1.22 -3.35 0.01 -0.07 -0.05 -0.59 1.15 1.14 0.07

Sum of the work: 1.41 eV. Energy above the relaxed shape: 1.47 eV